Computed electron affinities of radicals (gas phase, 298.15 K, machine-learned potential, ±0.02 eV)

radical: anion | electron affinity (eV)
- C=NOC(=O)[CH]B(O)O: C=NOC(=O)[CH-]B(O)O | 2.663
- C=NOC(=O)CB([O])O: C=NOC(=O)CB([O-])O | 3.677